Bond lengths and angles of CCN(O[C@H](COCO)COc1ccnc(C)c1)c1ccc(C)[nH]1 (calculated, gas phase, atoms numbered as in the SMILES, hydrogens last)

| bond | length (Å) |
| --- | --- |
| C1-C2 | 1.515 |
| C2-N3 | 1.461 |
| N3-O4 | 1.463 |
| O4-C5 | 1.423 |
| C5-C6 | 1.523 |
| C6-O7 | 1.413 |
| O7-C8 | 1.417 |
| C8-O9 | 1.391 |
| C5-C10 | 1.522 |
| C10-O11 | 1.424 |
| O11-C12 | 1.346 |
| C12:C13 | 1.392 |
| C13:C14 | 1.391 |
| C14:N15 | 1.331 |
| N15:C16 | 1.346 |
| C16-C17 | 1.499 |
| C16:C18 | 1.388 |
| N3-C19 | 1.413 |
| C19:C20 | 1.376 |
| C20:C21 | 1.421 |
| C21:C22 | 1.379 |
| C22-C23 | 1.489 |
| C22:N24 | 1.366 |
| C18:C12 | 1.396 |
| N24:C19 | 1.373 |

| angle | value (degrees) |
| --- | --- |
| C1-C2-N3 | 111.4 |
| C2-N3-O4 | 104.0 |
| C2-N3-C19 | 113.5 |
| O4-N3-C19 | 108.6 |
| N3-O4-C5 | 110.2 |
| O4-C5-C6 | 107.6 |
| O4-C5-C10 | 112.8 |
| C6-C5-C10 | 110.6 |
| C5-C6-O7 | 115.4 |
| C6-O7-C8 | 115.3 |
| O7-C8-O9 | 113.8 |
| C5-C10-O11 | 113.9 |
| C10-O11-C12 | 118.1 |
| O11-C12-C13 | 125.4 |